Computed positions (Å) and forces (eV/Å, ±0.009), distorted molecules. Atoms in the order of the SMILES, hydrogens last

## C=C/C=C(\C(=O)OC(C)=O)c1ccco1

Energy above the relaxed shape: 0.531 eV

25
positions, forces
C -2.145 -1.251 2.452 0.298 -2.541 -0.202
C -1.039 -1.201 1.671 -1.364 -0.377 1.141
C -0.601 0.045 1.222 3.257 2.675 -2.663
C 0.512 0.339 0.371 -1.661 -0.789 1.536
C 1.390 -0.746 -0.173 -3.860 0.233 0.245
O 2.542 -0.719 -0.243 3.031 -0.317 -0.330
O 0.648 -1.911 -0.569 0.837 0.261 0.219
C -0.269 -1.745 -1.554 -0.681 -0.324 -0.117
C -1.098 -3.014 -1.696 0.291 1.065 -2.523
O -0.391 -0.734 -2.188 0.146 -0.159 0.053
C 0.954 1.691 0.048 -1.870 -1.341 0.850
C 1.970 2.141 -0.699 -0.287 2.128 0.176
C 1.840 3.587 -0.651 -0.316 -0.354 0.499
C 0.757 3.850 0.152 1.092 -0.368 -1.405
O 0.159 2.712 0.531 0.619 -0.953 0.266
H -2.715 -0.397 2.697 -0.406 0.739 0.235
H -2.506 -2.259 2.787 0.283 1.245 -0.190
H -0.509 -2.097 1.445 0.265 -0.388 -0.174
H -1.103 0.952 1.552 -0.145 -0.328 0.124
H -1.771 -2.899 -2.593 0.651 -0.035 1.098
H -1.661 -3.167 -0.823 -0.656 -0.329 1.123
H -0.428 -3.839 -1.900 0.061 -0.234 0.242
H 2.701 1.564 -1.184 0.641 -0.464 -0.427
H 2.473 4.304 -1.133 0.083 0.138 0.011
H 0.277 4.735 0.457 -0.313 0.824 0.210

## O=C(O)CCC[C@@H](Br)B(O)O

Energy above the relaxed shape: 6.929 eV

21
positions, forces
O 0.929 1.118 1.860 14.870 0.891 -5.092
C -0.139 1.059 2.053 -10.041 -0.441 5.579
O -0.599 1.347 3.232 3.619 3.722 6.666
C -1.270 0.545 1.454 -5.352 1.126 -2.958
C -1.052 0.194 0.079 -0.880 0.451 -3.488
C -0.356 -1.079 -0.027 6.388 1.573 -2.271
C 0.318 -1.200 -1.483 3.694 -2.635 2.936
Br -0.827 -1.711 -2.788 -2.507 -0.457 -2.500
B 1.441 -0.066 -1.967 -7.133 -4.997 9.389
O 1.980 0.640 -1.083 2.118 5.224 9.417
O 1.793 0.086 -3.080 1.634 -2.240 -15.794
H 0.477 1.799 3.824 -4.593 -1.942 -2.371
H -1.705 -0.210 2.046 -0.171 -1.168 0.621
H -2.079 1.331 1.480 0.873 -0.476 0.193
H -0.586 1.070 -0.504 -0.131 -1.429 0.951
H -1.926 -0.022 -0.534 -0.845 0.648 0.424
H -0.821 -1.945 0.205 -2.252 -2.396 0.609
H 0.552 -1.084 0.655 -0.780 0.028 -0.639
H 0.979 -2.263 -1.446 -1.182 2.811 0.371
H 1.693 0.859 -0.013 0.847 -1.519 -4.731
H 1.327 -0.661 -3.763 1.824 3.226 2.686

## C=C[C@@H](N/C=C/CCl)C(C)C

Energy above the relaxed shape: 0.373 eV

27
positions, forces
C 0.000 -0.660 -2.384 0.013 0.027 0.031
C -0.755 -0.936 -1.324 -0.023 -0.001 0.013
C -0.641 -0.290 0.034 -0.441 0.073 -0.017
N 0.431 0.670 0.156 -1.806 -0.649 -0.029
C 1.682 0.206 0.233 3.342 5.667 -0.209
C 2.237 -0.955 0.359 0.137 -3.015 0.227
C 3.689 -1.185 0.512 -0.048 0.165 -0.057
Cl 4.410 -1.953 -0.967 -0.022 0.017 0.022
C -1.980 0.347 0.451 -0.070 -0.080 -0.004
C -1.995 0.674 1.938 0.010 -0.003 -0.007
C -2.321 1.577 -0.383 0.027 0.014 -0.014
H 0.802 0.064 -2.333 -0.006 -0.006 -0.012
H -0.153 -1.168 -3.324 0.002 -0.011 -0.023
H -1.533 -1.689 -1.407 0.012 0.014 0.006
H -0.432 -1.082 0.762 0.006 0.014 -0.002
H 0.269 1.562 -0.274 0.252 -0.039 -0.003
H 2.441 1.127 0.228 -1.470 -1.906 0.012
H 1.594 -1.822 0.309 0.148 -0.340 0.049
H 3.930 -1.873 1.317 -0.042 0.002 -0.004
H 4.231 -0.256 0.658 -0.007 0.030 -0.002
H -2.744 -0.412 0.256 0.001 0.018 0.011
H -2.946 1.120 2.225 -0.006 0.000 0.004
H -1.845 -0.222 2.541 0.007 0.003 -0.001
H -1.201 1.380 2.181 -0.003 0.004 0.008
H -3.341 1.899 -0.179 0.002 0.005 0.004
H -1.670 2.418 -0.132 -0.009 -0.003 -0.001
H -2.233 1.378 -1.451 -0.004 -0.002 0.003

## COC(=O)CSC(=O)CC#N

Energy above the relaxed shape: 1.361 eV

18
positions, forces
C -1.317 1.579 1.812 3.933 -2.852 0.289
O -0.932 0.762 0.635 1.957 2.427 1.551
C -1.879 0.223 0.013 -5.727 -2.523 -0.887
O -3.094 0.193 0.386 3.472 0.445 -1.081
C -1.505 -0.605 -1.254 1.986 -0.824 3.429
S 0.132 -0.245 -1.902 1.056 -0.375 0.316
C 1.192 -1.120 -0.672 -8.015 -2.397 2.196
O 0.558 -1.829 0.184 3.188 2.241 -2.645
C 2.571 -0.899 -0.788 5.051 0.537 -1.347
C 2.987 0.281 0.033 -0.878 -2.673 -1.725
N 3.236 1.160 0.709 0.593 1.856 1.319
H -1.685 0.873 2.508 -0.611 -0.356 0.835
H -1.962 2.309 1.595 -2.588 2.479 -1.164
H -0.364 1.998 2.176 -0.472 -0.274 -0.317
H -2.210 -0.407 -1.968 -1.653 0.414 -1.927
H -1.543 -1.683 -0.926 0.024 1.082 -0.453
H 2.843 -0.664 -1.896 -0.425 -0.374 1.855
H 3.187 -1.809 -0.483 -0.890 1.169 -0.247